Computed geometry (gas phase, Å, at the energy minimum)

CS[C@@]1(CN)OC[C@@H](OC(F)(F)F)[C@@]1(C#N)OC(F)(F)F, C9H10F6N2O3S

Rotational constants (GHz): 0.364, 0.276, 0.212

31
CS[C@@]1(CN)OC[C@@H](OC(F)(F)F)[C@@]1(C#N)OC(F)(F)F C9H10F6N2O3S
C -0.2617 -1.9967 -0.8041
O 1.2706 0.4841 -1.2486
F -2.6668 -2.3969 0.6903
F -2.6017 -1.1950 2.4662
O -1.3845 -0.5849 0.7955
C -0.1081 0.4574 -0.9880
C 1.0990 -0.7007 0.7870
F 2.9694 -0.2118 2.6991
F 1.7588 -1.9057 3.2067
S -0.6855 1.9472 -0.0754
H -2.6775 -0.2674 -2.9474
F 1.3959 -0.0111 4.1632
C 1.7229 -0.5849 3.0259
O 0.8279 -0.2130 2.0954
N -2.2216 -0.0033 -2.0868
H -0.6251 1.1968 -2.9123
H -0.3623 -0.5408 -2.8428
H 1.1554 3.0041 -1.2199
C -1.8847 -1.6547 1.4619
N -0.1713 -2.9684 -1.4232
H -0.3715 3.2429 -2.1046
C 0.0901 3.1938 -1.1220
H 2.0542 1.2067 0.5378
H 1.5315 -1.6958 0.8523
C -0.2459 -0.7520 -0.0160
F -0.9256 -2.4493 1.9387
H 2.9428 -0.1176 -0.2673
H -0.0634 4.1418 -0.6123
C -0.8211 0.2979 -2.3197
H -2.7017 0.8017 -1.7068
C 1.9614 0.2756 -0.0226

CS[C@@]1(CN)OC[C@H](OC(F)(F)F)[C@@]1(C#N)OC(F)(F)F, C9H10F6N2O3S

Rotational constants (GHz): 0.384, 0.252, 0.207

31
CS[C@@]1(CN)OC[C@H](OC(F)(F)F)[C@@]1(C#N)OC(F)(F)F C9H10F6N2O3S
F 1.7490 -1.5683 3.2468
H 0.0947 -0.6783 1.7202
C 1.6141 -0.2175 -1.2478
C 0.4755 -2.8291 -0.2304
C 2.4255 -0.5849 2.6553
H -2.3635 2.4850 0.5897
F 0.4635 -2.9666 1.0936
O -0.0575 1.7997 -0.0788
C 0.7613 -0.1031 1.0838
C 0.4350 -0.4262 -0.3876
F -0.1842 -3.8381 -0.7601
S -2.1898 0.1364 0.0777
C -3.0097 1.7415 0.1318
N 2.5047 -0.0108 -1.9539
H -1.4897 1.8770 -2.2133
H 0.1514 1.3881 -2.5676
H -3.3129 2.0668 -0.8596
H -0.6013 -0.7469 -3.1657
F 2.1533 0.5324 3.3433
H -0.2116 1.6239 1.9828
C -0.8035 1.0306 -2.1841
C 0.4910 1.4055 1.1793
O 2.1169 -0.4577 1.3503
H -3.8959 1.6011 0.7455
C -0.6136 0.6777 -0.7079
H 1.4124 1.9600 1.3289
O -0.1560 -1.6945 -0.6315
F 3.7115 -0.8371 2.7490
H -2.1122 -0.4622 -2.6255
F 1.7394 -2.8789 -0.6263
N -1.2978 -0.0257 -3.0380

CS[C@@]1(CN)OC[C@H](OC(F)(F)F)[C@]1(C#N)OC(F)(F)F, C9H10F6N2O3S

Rotational constants (GHz): 0.360, 0.267, 0.193

31
CS[C@@]1(CN)OC[C@H](OC(F)(F)F)[C@]1(C#N)OC(F)(F)F C9H10F6N2O3S
F 4.6726 0.6736 -0.1634
H -2.0367 1.7238 0.1766
H -1.6903 -1.5474 2.6868
S -1.2704 -1.9395 0.3518
H -2.9528 0.4414 0.9354
C -2.1970 -2.0870 1.8918
C 1.3816 -0.2942 0.2652
C -0.9907 -0.1182 0.3829
H 1.0252 -0.9338 2.3148
H -2.2207 -3.1479 2.1263
C 0.5045 2.1923 -1.8946
O -0.4762 0.3140 1.6149
C 0.1840 0.1739 -0.5885
C -2.2749 0.6644 0.1110
N -2.9312 0.3940 -1.1472
H -3.2140 -1.7232 1.7759
C 0.1003 -0.5401 -1.8645
H 1.4398 0.7927 2.1454
F 0.6765 3.4741 -1.6467
N 0.0547 -1.1521 -2.8439
O 0.2507 1.5943 -0.7075
F 3.8351 -1.2504 -0.6456
F -0.5218 2.0630 -2.7405
H -3.0346 -0.6010 -1.2978
C 0.9034 -0.0415 1.7018
F 1.5815 1.7183 -2.5022
H -2.4168 0.7751 -1.9284
C 3.6999 -0.1650 0.1160
O 2.5294 0.4653 -0.0898
H 1.5598 -1.3499 0.0769
F 3.8289 -0.5690 1.3872

CS[C@@]1(CNc2cc(CO[C@H]3CCCO3)[nH]n2)C[C@H](C#N)CS1, C15H22N4O2S2

Rotational constants (GHz): 0.360, 0.150, 0.121

45
CS[C@@]1(CNc2cc(CO[C@H]3CCCO3)[nH]n2)C[C@H](C#N)CS1 C15H22N4O2S2
H 4.5627 -2.2976 2.1445
C 0.1203 -0.2644 3.9649
C 1.5556 -0.1326 -2.1449
C 2.0632 0.4130 -0.9444
H 1.8469 -1.0440 -2.6370
H -4.0875 -0.2879 -3.2026
C -1.8298 -0.5363 2.4572
H 2.7082 1.1605 1.4518
C -2.6108 1.4333 -0.7466
H 3.9077 -3.8911 2.5516
N 3.0651 -0.1222 -0.1357
N 1.4686 1.5600 -0.6356
H -4.6836 1.3039 -2.6893
N 0.5900 1.7607 -1.6454
O -2.2064 2.0807 -1.9738
C 2.9594 0.1142 1.2904
H 0.0236 0.0244 -4.4435
H 3.6004 -2.5188 3.6340
H -3.1083 2.1847 -0.1377
H 3.2096 -1.1014 -0.3373
H -0.1840 -0.7864 4.8680
H -0.3878 -2.0045 2.7972
H 3.9344 -0.0641 1.7451
C -2.5862 1.2685 -3.0587
S 1.9305 -0.3456 3.7937
C -0.4391 -0.9196 2.7002
C -0.3600 0.7220 -3.7022
C 0.4727 -0.4676 1.5596
H -0.1132 2.4761 -1.5721
H -0.1929 0.7758 4.0266
H -1.7239 1.0828 -0.2196
C -3.8622 0.5931 -2.6088
H -4.4185 0.2361 -0.5114
H 0.3646 0.6058 1.4012
H -2.6756 1.9321 -3.9216
N -2.9166 -0.2029 2.2425
C 1.9076 -0.7550 2.0057
C 3.7229 -2.8206 2.5957
H -3.0151 -0.6676 -1.0736
C -3.5386 0.2825 -1.1461
C 0.5886 0.7648 -2.5513
O -1.6522 0.2522 -3.3339
S 2.1952 -2.5358 1.6906
H -0.4417 1.7083 -4.1676
H 0.2362 -0.9695 0.6201

CS[C@@]1(CNc2ccnc3cnccc23)CCC[C@]1(C)C(C)(C)C, C20H29N3S

Rotational constants (GHz): 0.452, 0.124, 0.115

53
CS[C@@]1(CNc2ccnc3cnccc23)CCC[C@]1(C)C(C)(C)C C20H29N3S
H 3.0455 1.2797 2.3180
H -1.1817 -0.7630 -1.4798
H 1.9327 -1.1405 1.3705
H 1.9558 1.4253 0.9534
C 0.0284 -0.8689 -6.2470
C 0.2387 -2.7129 0.0785
H 0.1339 1.4625 -0.1964
C 1.1396 0.3768 2.7219
H 1.1444 -1.8055 2.8046
H 1.0336 -0.0479 -0.1469
H -3.0448 1.6563 2.4836
C -2.2698 0.5691 0.7702
C -1.8152 -1.7267 -5.2181
H -2.5742 2.7037 1.1614
H 0.8073 1.5512 4.5454
C -0.8605 -0.0841 0.9125
H -0.8885 2.3453 3.2790
N -0.5420 0.0166 -1.5219
C -0.2873 -0.4362 -3.8874
C -1.4749 -1.1923 -4.0020
C 1.2984 0.6300 4.2314
H -2.4424 0.8321 -0.2713
H 0.9078 -0.1905 4.8297
N 1.6478 0.4530 -5.1045
H 0.6307 -0.7387 -7.1379
C 1.3598 0.8783 -2.7406
C 0.1812 0.1584 -2.6708
H 2.3604 0.7268 4.4601
C -0.3828 0.4329 2.3342
H 0.9616 -2.9632 0.8465
H -1.2315 0.2384 4.3248
H -2.2359 -0.4663 3.0688
H -0.1440 -3.6310 -0.3637
H -0.2688 2.4940 1.6456
H -0.8001 -1.3106 3.5908
H 1.7394 2.4505 2.3716
H 2.9571 1.5630 -4.0046
H -2.1308 -1.3497 -3.1564
H 1.7775 1.3577 -1.8677
C -2.3044 1.7962 1.6978
H -2.7214 -2.3062 -5.3282
C 0.4872 -0.2602 -5.0501
C 1.7638 -0.9890 2.4341
N -1.0723 -1.5775 -6.3447
H -3.0452 -0.1464 1.0427
C -0.8997 1.8849 2.2912
S -1.2243 -1.8849 0.7386
H 0.7122 -2.1313 -0.7104
C -1.2071 -0.3217 3.3918
C 2.0359 0.9929 -3.9718
C 0.0300 0.3759 -0.2433
C 2.0043 1.4479 2.0388
H 2.7344 -1.0539 2.9282

CS[C@@]1(CO)CC[C@@H]1Oc1ccc[nH]1, C10H15NO2S

Rotational constants (GHz): 0.968, 0.441, 0.384

29
CS[C@@]1(CO)CC[C@@H]1Oc1ccc[nH]1 C10H15NO2S
H -2.2098 -0.9373 -1.7323
C 0.4570 0.0831 1.3013
C 2.6041 -0.4839 -2.3645
C 1.9520 -0.6721 -1.1044
H 0.7881 0.3504 3.5002
H 1.7392 -1.6060 -0.6162
H 3.0679 1.4099 -3.4428
H 1.9641 2.4960 -1.4340
H -0.4511 -1.2478 -1.7166
H 1.0695 -0.8184 1.3349
O 1.0567 1.0599 0.4771
C -1.0394 -0.2695 1.0620
H -1.5989 -2.5934 -1.8528
C 2.6618 0.8587 -2.6154
H 2.9836 -1.2594 -3.0058
H -3.3669 -0.2566 0.3915
H -1.1053 -1.2290 3.0393
C -1.7966 0.8608 0.3830
H -1.4735 0.9475 -0.6586
H -1.5597 1.8042 0.8747
S -1.4829 -1.8825 0.3797
N 2.0629 1.5061 -1.5548
C 1.6437 0.5846 -0.6462
C 0.0945 0.5839 2.6979
O -3.1954 0.6891 0.4722
C -1.4254 -1.6166 -1.4065
H -2.1308 0.2216 2.9537
C -1.2118 -0.2378 2.6015
H -0.0976 1.6545 2.6818